## Computed molecules in contact (isolated molecules, best geometry found, against the relaxed molecules far apart, from a machine-learned potential, ±0.1 kcal/mol)

pair: binding energy (kcal/mol) | closest contact
C=C(C)C=S with pyridine, c1ccncc1: 4.2 | H···H 2.99 Å